Computed geometry (isolated molecules, Å, at the energy minimum)

43
C15H20N4O3Si
H -1.113 -4.616 -1.854
N -1.048 -1.522 1.527
H 0.736 3.835 3.380
H 0.540 -1.467 -4.062
N -1.666 0.907 -1.224
N -0.638 1.617 -1.721
H 2.307 -3.040 -1.009
H 1.312 3.746 0.378
H -1.686 -4.438 1.378
H 0.607 6.300 3.018
H -2.255 1.334 -0.530
C 1.893 -3.829 -0.381
C 0.592 3.803 1.193
C -0.185 -2.983 -2.850
O -0.876 -0.147 1.827
C 0.926 5.668 2.194
C -1.688 -0.371 -1.656
C -0.605 -0.524 -2.505
C -0.061 -1.795 0.713
H 0.341 -3.697 -3.471
H 1.732 6.163 1.654
H -2.454 -1.049 -1.327
C 1.293 4.203 2.520
H 0.879 1.067 -3.040
O -1.397 2.441 1.205
O 0.664 1.465 1.246
C 0.198 0.216 1.137
H -1.867 -3.088 -1.488
C -0.005 0.756 -2.509
Si 0.092 -3.514 -0.060
C -0.900 -3.560 -1.665
H 2.457 -3.853 0.552
C -0.160 5.142 1.229
C -0.072 -1.692 -3.196
H 2.035 -4.784 -0.889
C -0.209 2.550 1.202
H -0.100 -4.713 2.091
H 2.341 3.939 2.626
H -0.648 -5.724 0.750
N 0.767 -0.715 0.449
C -0.655 -4.710 1.153
H -0.306 5.656 0.284
H -1.119 5.022 1.729

Structure: C[Si](C)(C/C=C\c1cn[nH]c1)c1noc(OC(=O)C2CCC2)n1

41
C12H23NO3SSi
C -2.514 1.054 1.454
C 1.310 -0.080 2.454
H -1.950 2.826 -1.048
H 1.030 -3.280 2.795
H 0.583 0.242 3.201
H -2.675 1.501 2.433
H -0.267 -0.262 -4.396
C -0.261 -0.244 -3.308
C -0.199 1.512 -1.100
C 2.729 -0.684 -0.429
H -1.346 -1.647 -0.121
O 3.217 1.002 -1.782
Si 0.592 -1.361 1.295
H 0.836 1.532 -0.772
C -1.327 1.590 0.682
H 2.585 -2.576 0.529
H -0.569 3.556 -0.179
H -1.715 -0.641 2.577
O -1.433 2.061 -3.340
N 2.433 -0.126 -1.535
H -0.632 -2.727 2.984
S -0.207 1.468 -2.883
C -1.099 0.502 -0.343
C -2.105 -0.456 1.575
H -1.178 -0.677 -2.920
H 1.659 0.806 1.922
O 1.047 2.008 -3.355
H 3.518 -0.270 0.196
C 1.930 -1.848 0.044
C -1.071 2.629 -0.438
H -0.458 1.615 1.346
H -2.023 0.460 -0.934
C 0.159 -2.906 2.255
H -3.430 1.159 0.872
H -0.181 -3.697 1.585
C -1.005 -0.789 0.467
H 0.628 -0.724 -2.910
H -2.970 -1.106 1.457
H 1.460 -2.345 -0.807
H 2.732 1.426 -2.508
H 2.164 -0.502 2.987

Structure: C[Si](C)(C/C=N/O)[C@H]1CC[C@@H]2C[C@H](S(C)(=O)=O)[C@H]21

41
C12H23NO3SSi
C -0.623 -2.124 -0.807
C 2.064 0.401 -0.360
C 2.361 1.855 0.035
C 0.097 -2.202 -2.101
H -1.426 -1.390 -0.825
S -2.385 1.395 0.652
H 1.571 -4.084 0.470
H 2.570 -2.999 1.431
H -0.092 1.033 2.155
H -0.709 0.736 -0.806
H 3.201 1.869 0.732
C 1.240 -0.129 0.827
Si 0.502 -1.854 0.697
C -0.067 2.770 -0.169
N 0.103 -1.375 -3.076
H 0.091 -2.029 3.126
H -0.818 -3.258 2.247
C -0.497 -2.215 2.226
H -0.654 3.587 0.247
H -4.359 1.927 -0.443
C -0.728 1.396 0.058
H -1.080 -3.100 -0.616
H 1.322 3.052 1.551
H 2.548 -2.849 -0.324
O -0.724 -0.254 -2.814
C -3.317 1.919 -0.754
H -3.000 2.920 -1.036
C 1.102 2.349 0.751
H 1.929 -0.216 1.681
H 1.476 0.367 -1.280
H -3.163 1.207 -1.561
H 2.971 -0.177 -0.537
H -1.387 -1.585 2.258
C 1.929 -3.056 0.550
H 0.195 2.990 -1.203
O -2.524 2.389 1.679
H -0.655 0.227 -3.642
H 0.730 -3.061 -2.294
H 2.627 2.484 -0.816
O -2.745 0.032 0.941
C 0.324 1.050 1.150

Structure: C[Si](C)(C/C=N\O)[C@H]1CC[C@H]2C[C@H](S(C)(=O)=O)[C@H]21